Conformers of CC(=O)OCC(=O)OC(=O)COC(F)(F)F (calculated, isolated molecules, atoms numbered as in the SMILES, hydrogens last, from a machine-learned potential, ±0.004 eV):

| conformer | shape | relative energy (eV) |
| --- | --- | --- |
| 1 | C1-C2-O4-C5 177°; C2-O4-C5-C6 -72°; O4-C5-C6-O7 174°; C5-C6-O8-C9 176°; C6-O8-C9-O10 132° | 0.000 |
| 2 | C1-C2-O4-C5 -177°; C2-O4-C5-C6 68°; O4-C5-C6-O7 20°; C5-C6-O8-C9 -29°; C6-O8-C9-O10 -11° | 0.005 |
| 3 | C1-C2-O4-C5 -176°; C2-O4-C5-C6 70°; O4-C5-C6-O7 15°; C5-C6-O8-C9 -26°; C6-O8-C9-O10 -8° | 0.008 |
| 4 | C1-C2-O4-C5 178°; C2-O4-C5-C6 -66°; O4-C5-C6-O7 -17°; C5-C6-O8-C9 -170°; C6-O8-C9-O10 -152° | 0.014 |
| 5 | C1-C2-O4-C5 -178°; C2-O4-C5-C6 68°; O4-C5-C6-O7 -165°; C5-C6-O8-C9 164°; C6-O8-C9-O10 133° | 0.016 |